Torsional energies (calculated, gas phase, the rest relaxed at each angle, atoms numbered as in the SMILES, hydrogens last, machine-learned potential, ±0.004 eV)

CP(C)[C@@H]1C(=O)N[C@@H]1c1ccc(C#N)cc1:

| C1-P2-C4-C5 angle (degrees) | torsional energy (eV) |
| --- | --- |
| 0 | 0.075 |
| 15 | 0.024 |
| 30 | 0.000 |
| 45 | 0.028 |
| 60 | 0.108 |
| 75 | 0.217 |
| 90 | 0.316 |
| 105 | 0.358 |
| 120 | 0.308 |
| 135 | 0.227 |
| 150 | 0.194 |
| 165 | 0.194 |
| 180 | 0.209 |
| 195 | 0.256 |
| 210 | 0.330 |
| 225 | 0.340 |
| 240 | 0.237 |
| 255 | 0.117 |
| 270 | 0.035 |
| 285 | 0.012 |
| 300 | 0.046 |
| 315 | 0.104 |
| 330 | 0.139 |
| 345 | 0.127 |

C#CC(=O)CC=O:

| C2-C3-C5-C6 angle (degrees) | torsional energy (eV) |
| --- | --- |
| 0 | 0.071 |
| 15 | 0.064 |
| 30 | 0.047 |
| 45 | 0.029 |
| 60 | 0.023 |
| 75 | 0.020 |
| 90 | 0.014 |
| 105 | 0.009 |
| 120 | 0.006 |
| 135 | 0.006 |
| 150 | 0.009 |
| 165 | 0.005 |
| 180 | 0.000 |
| 195 | 0.005 |
| 210 | 0.009 |
| 225 | 0.006 |
| 240 | 0.006 |
| 255 | 0.009 |
| 270 | 0.014 |
| 285 | 0.020 |
| 300 | 0.023 |
| 315 | 0.029 |
| 330 | 0.047 |
| 345 | 0.064 |

O=C(O)c1ccccn1:

| O1-C2-C4-C5 angle (degrees) | torsional energy (eV) |
| --- | --- |
| 0 | 0.000 |
| 15 | 0.009 |
| 30 | 0.038 |
| 45 | 0.084 |
| 60 | 0.136 |
| 75 | 0.181 |
| 90 | 0.204 |
| 105 | 0.193 |
| 120 | 0.156 |
| 135 | 0.113 |
| 150 | 0.081 |
| 165 | 0.064 |
| 180 | 0.058 |
| 195 | 0.064 |
| 210 | 0.081 |
| 225 | 0.113 |
| 240 | 0.156 |
| 255 | 0.193 |
| 270 | 0.204 |
| 285 | 0.181 |
| 300 | 0.136 |
| 315 | 0.084 |
| 330 | 0.038 |
| 345 | 0.009 |

C=C(C)c1ccc(Cl)s1:

| C1-C2-C4-C5 angle (degrees) | torsional energy (eV) |
| --- | --- |
| 0 | 0.059 |
| 15 | 0.055 |
| 30 | 0.055 |
| 45 | 0.074 |
| 60 | 0.109 |
| 75 | 0.146 |
| 90 | 0.168 |
| 105 | 0.159 |
| 120 | 0.117 |
| 135 | 0.069 |
| 150 | 0.031 |
| 165 | 0.008 |
| 180 | 0.000 |
| 195 | 0.008 |
| 210 | 0.031 |
| 225 | 0.069 |
| 240 | 0.117 |
| 255 | 0.159 |
| 270 | 0.168 |
| 285 | 0.146 |
| 300 | 0.109 |
| 315 | 0.074 |
| 330 | 0.055 |
| 345 | 0.055 |

O=C(Br)C[SiH3]:

| O1-C2-C4-Si5 angle (degrees) | torsional energy (eV) |
| --- | --- |
| 0 | 0.068 |
| 15 | 0.071 |
| 30 | 0.076 |
| 45 | 0.071 |
| 60 | 0.049 |
| 75 | 0.020 |
| 90 | 0.001 |
| 105 | 0.000 |
| 120 | 0.015 |
| 135 | 0.048 |
| 150 | 0.095 |
| 165 | 0.141 |
| 180 | 0.162 |
| 195 | 0.141 |
| 210 | 0.095 |
| 225 | 0.048 |
| 240 | 0.015 |
| 255 | 0.000 |
| 270 | 0.001 |
| 285 | 0.020 |
| 300 | 0.049 |
| 315 | 0.071 |
| 330 | 0.076 |
| 345 | 0.071 |